## Tautomeric equilibria (computed, isolated molecules, 298.15 K, ±1.6 kJ/mol)

tautomer A: tautomer B; ΔH (A to B) (kJ/mol); ΔG (A to B) (kJ/mol); B at equilibrium (%)
COc1csc(S)n1: COc1csc(=S)[nH]1; -7; -3; 78
O=C(CC1CC1)OCO: OCOC(O)=CC1CC1; 109; 110; <1
CCCC=CCC(=O)O: CCCC=CC=C(O)O; 87; 85; <1
O=C(O)COB(O)O: OB(O)OC=C(O)O; 106; 102; <1